Relaxed molecules: calculated positions (bohr); atoms in the order of the SMILES, hydrogens last

**N#CC[C@@H](O)[C@H](O)Br**

atom x y z
N1 -2.510 -5.839 1.798
C2 -2.202 -3.688 1.582
C3 -1.770 -0.971 1.352
C4 0.731 -0.417 0.034
O5 0.475 -1.256 -2.486
C6 1.231 2.421 0.047
O7 -0.520 3.733 -1.328
Br8 4.699 2.907 -1.328
H9 -3.310 -0.125 0.283
H10 -1.771 -0.141 3.238
H11 2.270 -1.388 1.002
H12 2.127 -1.253 -3.248
H13 1.331 3.214 1.935
H14 -0.785 2.804 -2.877

**CCC(=O)/C=C/[C@@H](O)CC(C)=O**

atom x y z
C1 7.716 -1.899 5.147
C2 5.907 -2.453 2.998
C3 4.145 -0.288 2.405
O4 4.224 1.698 3.559
C5 2.310 -0.742 0.327
C6 0.725 1.073 -0.415
C7 -1.193 0.779 -2.458
O8 -1.038 -1.674 -3.484
C9 -3.835 1.304 -1.419
C10 -5.862 1.192 -3.430
C11 -8.458 2.071 -2.678
O12 -5.414 0.427 -5.547
H13 8.943 -3.511 5.498
H14 6.685 -1.470 6.872
H15 8.886 -0.265 4.711
H16 4.731 -4.107 3.400
H17 6.914 -2.917 1.253
H18 2.288 -2.571 -0.585
H19 0.808 2.890 0.531
H20 -0.797 2.188 -3.929
H21 -2.233 -1.700 -4.859
H22 -3.915 3.148 -0.493
H23 -4.292 -0.101 0.028
H24 -9.036 1.170 -0.919
H25 -8.414 4.104 -2.335
H26 -9.800 1.654 -4.170

**O=C1NC(=O)[C@@H](CO)[C@@H]1Br**

atom x y z
O1 0.506 5.535 -2.039
C2 0.713 3.406 -1.291
N3 2.660 2.496 0.199
C4 2.533 -0.057 0.739
O5 3.990 -1.207 2.047
C6 0.266 -1.126 -0.680
C7 -1.320 -2.791 1.017
O8 -2.344 -1.202 2.920
C9 -1.104 1.205 -1.681
Br10 -2.116 0.939 -5.172
H11 4.053 3.618 0.852
H12 1.013 -2.255 -2.233
H13 -0.110 -4.249 1.830
H14 -2.818 -3.684 -0.090
H15 -3.112 -2.229 4.197
H16 -2.812 1.594 -0.610

**CC/C(O)=C/COC**

atom x y z
C1 2.781 -2.913 -3.224
C2 -0.082 -2.577 -3.111
C3 -0.844 -0.428 -1.449
O4 -0.069 1.838 -2.382
C5 -2.095 -0.674 0.741
C6 -2.874 1.524 2.356
O7 -1.093 3.553 2.339
C8 1.154 2.938 3.660
H9 3.282 -4.458 -4.488
H10 3.685 -1.198 -3.908
H11 3.536 -3.340 -1.357
H12 -0.983 -4.295 -2.428
H13 -0.805 -2.204 -5.007
H14 -0.371 3.096 -1.081
H15 -2.607 -2.554 1.349
H16 -4.629 2.370 1.677
H17 -3.186 0.909 4.304
H18 2.363 4.592 3.585
H19 0.725 2.489 5.629
H20 2.116 1.331 2.796

**COc1ccc(CCc2ccc(Cl)cc2)cc1**

atom x y z
C1 -6.489 4.238 -4.032
O2 -6.318 4.042 -1.373
C3 -4.008 3.457 -0.402
C4 -3.885 3.269 2.228
C5 -1.617 2.684 3.390
C6 0.583 2.275 1.984
C7 2.994 1.498 3.266
C8 3.040 -1.343 3.898
C9 2.880 -2.957 1.567
C10 0.556 -3.800 0.655
C11 0.386 -5.183 -1.571
C12 2.577 -5.722 -2.906
Cl13 2.394 -7.438 -5.691
C14 4.920 -4.911 -2.046
C15 5.050 -3.534 0.186
C16 0.424 2.474 -0.626
C17 -1.843 3.062 -1.838
H18 -8.441 4.707 -4.439
H19 -5.259 5.729 -4.751
H20 -6.004 2.453 -4.945
H21 -5.583 3.597 3.314
H22 -1.548 2.547 5.432
H23 4.602 1.940 2.054
H24 3.233 2.563 5.017
H25 1.460 -1.775 5.149
H26 4.775 -1.773 4.926
H27 -1.151 -3.351 1.688
H28 -1.418 -5.830 -2.271
H29 6.605 -5.364 -3.106
H30 6.875 -2.902 0.864
H31 2.093 2.145 -1.762
H32 -1.884 3.197 -3.872

**CSSCc1ccc(N)cc1**

atom x y z
C1 4.003 -2.983 -1.164
S2 5.698 -0.204 -2.214
S3 5.721 2.047 0.888
C4 2.801 3.876 0.550
C5 0.486 2.265 0.460
C6 -0.437 1.089 2.632
C7 -2.483 -0.541 2.527
C8 -3.675 -1.046 0.223
N9 -5.646 -2.796 0.092
C10 -2.775 0.140 -1.952
C11 -0.723 1.775 -1.823
H12 4.177 -4.356 -2.690
H13 4.880 -3.732 0.534
H14 2.022 -2.561 -0.832
H15 2.969 5.041 -1.134
H16 2.816 5.109 2.205
H17 0.482 1.432 4.429
H18 -3.165 -1.443 4.233
H19 -6.620 -2.998 1.712
H20 -6.813 -2.551 -1.389
H21 -3.678 -0.229 -3.750
H22 -0.039 2.663 -3.534